Bond dissociation enthalpy by substituent (computed, isolated molecules, 298.15 K, machine-learned potential, ±0.02 eV):

{"substituent": "bromo", "molecule": "NC(CBr)CCO", "product": "N[C](CBr)CCO + [H]", "bond_dissociation_enthalpy_ev": 3.614}
{"substituent": "nitro", "molecule": "NC(CCO)C[N+](=O)[O-]", "product": "N[C](CCO)C[N+](=O)[O-] + [H]", "bond_dissociation_enthalpy_ev": 3.840}
{"substituent": "chloro", "molecule": "NC(CCl)CCO", "product": "N[C](CCl)CCO + [H]", "bond_dissociation_enthalpy_ev": 3.899}
{"substituent": "hydroxy", "molecule": "NC(CO)CCO", "product": "N[C](CO)CCO + [H]", "bond_dissociation_enthalpy_ev": 3.930}
{"substituent": "cyclopropyl", "molecule": "NC(CCO)CC1CC1", "product": "N[C](CCO)CC1CC1 + [H]", "bond_dissociation_enthalpy_ev": 3.955}
{"substituent": "methoxy", "molecule": "COCC(N)CCO", "product": "COC[C](N)CCO + [H]", "bond_dissociation_enthalpy_ev": 3.973}
{"substituent": "ethynyl", "molecule": "C#CCC(N)CCO", "product": "C#CC[C](N)CCO + [H]", "bond_dissociation_enthalpy_ev": 3.981}
{"substituent": "H", "molecule": "CC(N)CCO", "product": "C[C](N)CCO + [H]", "bond_dissociation_enthalpy_ev": 3.983}

{"substituent": "mercapto", "molecule": "NCc1cccc(S)c1", "product": "NCc1c[c]cc(S)c1 + [H]", "bond_dissociation_enthalpy_ev": 4.869}
{"substituent": "2-hydroxyethyl", "molecule": "NCc1cccc(CCO)c1", "product": "NCc1c[c]cc(CCO)c1 + [H]", "bond_dissociation_enthalpy_ev": 4.869}
{"substituent": "acetamido", "molecule": "CC(=O)Nc1cccc(CN)c1", "product": "CC(=O)Nc1c[c]cc(CN)c1 + [H]", "bond_dissociation_enthalpy_ev": 4.878}
{"substituent": "methoxycarbonyl", "molecule": "COC(=O)c1cccc(CN)c1", "product": "COC(=O)c1c[c]cc(CN)c1 + [H]", "bond_dissociation_enthalpy_ev": 4.884}
{"substituent": "difluoromethyl", "molecule": "NCc1cccc(C(F)F)c1", "product": "NCc1c[c]cc(C(F)F)c1 + [H]", "bond_dissociation_enthalpy_ev": 4.888}
{"substituent": "acetoxy", "molecule": "CC(=O)Oc1cccc(CN)c1", "product": "CC(=O)Oc1c[c]cc(CN)c1 + [H]", "bond_dissociation_enthalpy_ev": 4.891}
{"substituent": "cyano", "molecule": "N#Cc1cccc(CN)c1", "product": "N#Cc1c[c]cc(CN)c1 + [H]", "bond_dissociation_enthalpy_ev": 4.902}
{"substituent": "nitro", "molecule": "NCc1cccc([N+](=O)[O-])c1", "product": "NCc1c[c]cc([N+](=O)[O-])c1 + [H]", "bond_dissociation_enthalpy_ev": 4.915}

{"substituent": "carboxy", "molecule": "CN(CC(=O)O)C(=O)CCl", "product": "C[N]CC(=O)O + O=[C]CCl", "bond_dissociation_enthalpy_ev": 3.922}
{"substituent": "ethyl", "molecule": "CCCN(C)C(=O)CCl", "product": "CCC[N]C + O=[C]CCl", "bond_dissociation_enthalpy_ev": 3.931}
{"substituent": "methylthio", "molecule": "CSCN(C)C(=O)CCl", "product": "C[N]CSC + O=[C]CCl", "bond_dissociation_enthalpy_ev": 3.971}
{"substituent": "vinyl", "molecule": "C=CCN(C)C(=O)CCl", "product": "C=CC[N]C + O=[C]CCl", "bond_dissociation_enthalpy_ev": 3.975}
{"substituent": "phenyl", "molecule": "CN(Cc1ccccc1)C(=O)CCl", "product": "C[N]Cc1ccccc1 + O=[C]CCl", "bond_dissociation_enthalpy_ev": 3.976}
{"substituent": "bromo", "molecule": "CN(CBr)C(=O)CCl", "product": "C[N]CBr + O=[C]CCl", "bond_dissociation_enthalpy_ev": 3.988}
{"substituent": "acetamido", "molecule": "CC(=O)NCN(C)C(=O)CCl", "product": "C[N]CNC(C)=O + O=[C]CCl", "bond_dissociation_enthalpy_ev": 4.042}
{"substituent": "nitro", "molecule": "CN(C[N+](=O)[O-])C(=O)CCl", "product": "C[N]C[N+](=O)[O-] + O=[C]CCl", "bond_dissociation_enthalpy_ev": 4.055}